Molecules relaxed and distorted: computed positions (Å); atoms in the order of the SMILES, hydrogens last

COCOC(=N)CB(O)O

9.17 eV higher:
atom,x (Å),y (Å),z (Å)
C1,-2.62,-0.89,1.40
O2,-2.58,-0.75,0.06
C3,-1.34,-1.50,-0.54
O4,-0.21,-1.17,-0.05
C5,0.30,0.04,-0.56
N6,-0.08,0.90,-1.28
C7,1.84,0.23,0.13
B8,2.32,1.65,-0.31
O9,1.96,2.35,-1.02
O10,3.92,1.80,0.28
H11,-2.16,-0.22,1.90
H12,-2.96,-1.82,1.51
H13,-3.52,-0.17,1.41
H14,-1.37,-1.37,-1.54
H15,-1.51,-2.52,-0.16
H16,-1.20,0.77,-1.45
H17,1.75,0.12,1.25
H18,2.19,-0.61,-0.16
H19,1.13,2.16,-1.27
H20,4.13,1.09,0.85

Relaxed:
atom,x (Å),y (Å),z (Å)
C1,-2.77,-0.82,1.26
O2,-2.48,-0.72,-0.12
C3,-1.41,-1.51,-0.51
O4,-0.18,-1.10,0.05
C5,0.36,0.07,-0.40
N6,-0.21,0.92,-1.15
C7,1.76,0.24,0.11
B8,2.53,1.57,-0.32
O9,1.99,2.52,-1.10
O10,3.80,1.79,0.13
H11,-1.95,-0.43,1.86
H12,-2.96,-1.86,1.54
H13,-3.67,-0.22,1.44
H14,-1.36,-1.46,-1.59
H15,-1.53,-2.54,-0.17
H16,-1.18,0.69,-1.36
H17,1.72,0.16,1.20
H18,2.33,-0.64,-0.21
H19,1.08,2.24,-1.35
H20,4.14,1.09,0.68

C#CCc1cccc(CF)c1

Relaxed:
atom,x (Å),y (Å),z (Å)
C1,-0.90,-2.34,-3.08
C2,-0.92,-2.21,-1.88
C3,-0.95,-2.03,-0.43
C4,-0.61,-0.62,-0.02
C5,-1.53,0.41,-0.21
C6,-1.21,1.71,0.14
C7,0.03,2.00,0.69
C8,0.96,0.99,0.89
C9,2.28,1.31,1.52
F10,3.20,0.31,1.30
C11,0.63,-0.32,0.54
H12,-0.87,-2.46,-4.13
H13,-0.24,-2.72,0.03
H14,-1.94,-2.30,-0.05
H15,-2.50,0.18,-0.65
H16,-1.93,2.50,-0.02
H17,0.28,3.02,0.95
H18,2.68,2.24,1.12
H19,2.18,1.42,2.61
H20,1.36,-1.10,0.68

2.00 eV higher:
atom,x (Å),y (Å),z (Å)
C1,-0.93,-2.28,-3.02
C2,-0.94,-2.23,-1.91
C3,-0.93,-2.03,-0.43
C4,-0.61,-0.64,-0.08
C5,-1.58,0.46,-0.19
C6,-1.26,1.65,0.11
C7,0.02,1.97,0.72
C8,1.00,1.04,0.88
C9,2.27,1.38,1.52
F10,3.17,0.35,1.33
C11,0.66,-0.35,0.52
H12,-0.87,-2.52,-4.18
H13,-0.33,-2.74,0.05
H14,-1.94,-2.25,-0.02
H15,-2.44,0.15,-0.69
H16,-1.89,2.56,-0.02
H17,0.26,3.08,0.97
H18,2.70,2.26,1.19
H19,2.20,1.33,2.60
H20,1.39,-1.15,0.74

COCc1cccc(/C=C\C(C)=O)c1

1.14 eV higher:
atom,x (Å),y (Å),z (Å)
C1,-2.77,0.62,-1.06
O2,-2.69,-0.43,-0.12
C3,-1.99,-1.55,-0.63
C4,-0.52,-1.27,-0.79
C5,0.11,-1.39,-2.03
C6,1.47,-1.12,-2.15
C7,2.20,-0.71,-1.05
C8,1.58,-0.55,0.20
C9,2.37,-0.10,1.35
C10,1.99,0.74,2.33
C11,0.73,1.52,2.47
C12,0.00,2.07,1.26
O13,0.39,1.75,3.46
C14,0.23,-0.86,0.31
H15,-3.28,0.29,-1.97
H16,-3.36,1.42,-0.60
H17,-1.78,1.00,-1.32
H18,-2.42,-1.86,-1.58
H19,-2.15,-2.34,0.10
H20,-0.46,-1.70,-2.89
H21,1.96,-1.23,-3.11
H22,3.26,-0.50,-1.14
H23,3.36,-0.52,1.42
H24,2.66,0.89,3.16
H25,-0.22,3.11,1.47
H26,-0.95,1.54,1.15
H27,0.57,1.98,0.35
H28,-0.26,-0.79,1.28

Relaxed:
atom,x (Å),y (Å),z (Å)
C1,-2.77,0.62,-1.06
O2,-2.69,-0.43,-0.12
C3,-1.99,-1.55,-0.63
C4,-0.52,-1.27,-0.79
C5,0.11,-1.39,-2.03
C6,1.47,-1.12,-2.15
C7,2.20,-0.71,-1.05
C8,1.58,-0.55,0.20
C9,2.37,-0.10,1.35
C10,1.99,0.74,2.33
C11,0.73,1.52,2.47
C12,0.00,2.07,1.26
O13,0.34,1.78,3.59
C14,0.23,-0.86,0.31
H15,-3.28,0.29,-1.97
H16,-3.36,1.42,-0.60
H17,-1.78,1.00,-1.32
H18,-2.42,-1.86,-1.58
H19,-2.15,-2.34,0.10
H20,-0.46,-1.70,-2.89
H21,1.96,-1.23,-3.11
H22,3.26,-0.50,-1.14
H23,3.36,-0.52,1.42
H24,2.66,0.89,3.16
H25,-0.22,3.11,1.47
H26,-0.95,1.54,1.15
H27,0.57,1.98,0.35
H28,-0.26,-0.79,1.28

O=C1[C@H](Br)CC[C@H]1c1ccncc1

1.17 eV higher:
atom,x (Å),y (Å),z (Å)
O1,1.20,0.30,-2.22
C2,1.10,-0.32,-1.22
C3,2.32,-0.77,-0.51
Br4,3.02,-2.34,-1.44
C5,1.87,-1.16,0.82
C6,0.45,-1.76,0.55
C7,-0.08,-0.86,-0.64
C8,-0.90,0.38,-0.16
C9,-1.06,0.79,1.16
C10,-1.82,1.82,1.45
N11,-2.48,2.59,0.54
C12,-2.39,2.15,-0.73
C13,-1.62,1.00,-1.12
H14,3.23,-0.02,-0.55
H15,2.50,-1.82,1.44
H16,1.80,-0.28,1.44
H17,0.56,-2.83,0.24
H18,-0.18,-1.76,1.39
H19,-0.57,-1.43,-1.35
H20,-0.52,0.26,1.97
H21,-1.90,2.25,2.49
H22,-2.92,2.73,-1.43
H23,-1.58,0.69,-2.13

Relaxed:
atom,x (Å),y (Å),z (Å)
O1,1.20,0.39,-2.25
C2,1.18,-0.30,-1.28
C3,2.41,-0.76,-0.49
Br4,3.08,-2.34,-1.43
C5,1.86,-1.14,0.87
C6,0.47,-1.72,0.56
C7,-0.08,-0.84,-0.57
C8,-0.93,0.33,-0.15
C9,-1.05,0.77,1.16
C10,-1.84,1.88,1.44
N11,-2.51,2.57,0.52
C12,-2.39,2.14,-0.74
C13,-1.63,1.05,-1.12
H14,3.21,-0.04,-0.51
H15,2.50,-1.82,1.42
H16,1.76,-0.22,1.46
H17,0.58,-2.74,0.20
H18,-0.18,-1.75,1.43
H19,-0.64,-1.42,-1.31
H20,-0.54,0.27,1.97
H21,-1.94,2.22,2.46
H22,-2.94,2.71,-1.48
H23,-1.57,0.77,-2.16

C=CO[C@H](S)/C=C/P(C)C

Relaxed:
atom,x (Å),y (Å),z (Å)
C1,-1.93,2.16,-3.11
C2,-1.81,0.95,-2.58
O3,-0.93,0.53,-1.62
C4,-0.06,1.50,-1.09
S5,1.29,1.96,-2.22
C6,0.51,0.99,0.20
C7,0.32,-0.24,0.69
P8,1.10,-0.76,2.24
C9,-0.37,-1.50,3.06
C10,1.89,-2.31,1.65
H11,-1.31,3.00,-2.86
H12,-2.70,2.31,-3.86
H13,-2.43,0.12,-2.88
H14,-0.60,2.43,-0.91
H15,2.05,0.89,-1.94
H16,1.13,1.70,0.72
H17,-0.31,-0.93,0.15
H18,-1.05,-0.71,3.38
H19,-0.05,-2.05,3.95
H20,-0.90,-2.18,2.40
H21,2.73,-2.06,1.01
H22,2.26,-2.87,2.51
H23,1.19,-2.94,1.10

0.29 eV higher:
atom,x (Å),y (Å),z (Å)
C1,-1.92,2.16,-3.13
C2,-1.80,0.92,-2.58
O3,-0.91,0.55,-1.61
C4,-0.05,1.50,-1.10
S5,1.28,1.98,-2.25
C6,0.51,1.02,0.19
C7,0.30,-0.22,0.67
P8,1.13,-0.74,2.26
C9,-0.41,-1.51,3.06
C10,1.92,-2.31,1.67
H11,-1.28,3.04,-2.87
H12,-2.71,2.28,-3.87
H13,-2.43,0.11,-2.90
H14,-0.60,2.40,-0.93
H15,2.07,0.87,-1.95
H16,1.17,1.73,0.72
H17,-0.34,-0.92,0.16
H18,-1.08,-0.72,3.39
H19,-0.03,-2.05,3.94
H20,-0.89,-2.21,2.37
H21,2.71,-2.08,1.02
H22,2.29,-2.89,2.48
H23,1.18,-2.91,1.11

NC(=O)C[C@H](S)CO

4.71 eV higher:
atom,x (Å),y (Å),z (Å)
N1,2.35,-0.65,-0.67
C2,1.01,-0.25,-1.04
O3,0.39,-0.98,-1.82
C4,0.24,0.81,-0.38
C5,-0.61,0.66,0.68
S6,0.35,0.37,2.26
C7,-1.64,-0.43,0.43
O8,-2.26,-0.18,-0.86
H9,2.66,0.09,0.24
H10,2.65,-1.48,-0.98
H11,0.96,1.87,-0.05
H12,-0.31,1.66,-1.22
H13,-1.14,1.64,1.10
H14,0.76,-1.01,2.02
H15,-1.05,-1.31,0.44
H16,-2.36,-0.66,1.35
H17,-1.54,-0.82,-1.46

Relaxed:
atom,x (Å),y (Å),z (Å)
N1,2.23,-0.49,-0.62
C2,0.95,-0.23,-0.98
O3,0.33,-0.96,-1.74
C4,0.32,1.01,-0.38
C5,-0.62,0.68,0.78
S6,0.25,0.23,2.31
C7,-1.65,-0.40,0.43
O8,-2.25,-0.16,-0.82
H9,2.69,0.06,0.08
H10,2.65,-1.33,-0.95
H11,1.08,1.72,-0.04
H12,-0.26,1.48,-1.17
H13,-1.15,1.60,1.04
H14,0.64,-0.99,1.92
H15,-1.16,-1.38,0.44
H16,-2.43,-0.40,1.18
H17,-1.62,-0.46,-1.48